# Tautomers, calculated (gas phase, 298.15 K, ±2 kJ/mol)

{"tautomer_a": "CC(=O)C1CC(C(F)(F)F)OC1=O", "tautomer_b": "CC(=O)C1=C(O)OC(C(F)(F)F)C1", "delta_h_a_to_b_kj_per_mol": 37, "delta_g_a_to_b_kj_per_mol": 38, "b_at_equilibrium": "<1"}
{"tautomer_a": "CC(=O)C1CC(C(F)(F)F)OC1=O", "tautomer_b": "C=C(O)C1CC(C(F)(F)F)OC1=O", "delta_h_a_to_b_kj_per_mol": 50, "delta_g_a_to_b_kj_per_mol": 54, "b_at_equilibrium": "<1"}
{"tautomer_a": "CC(=O)C1CC(C(F)(F)F)OC1=O", "tautomer_b": "CC(O)=C1CC(C(F)(F)F)OC1=O", "delta_h_a_to_b_kj_per_mol": 0, "delta_g_a_to_b_kj_per_mol": 3, "b_at_equilibrium": 26}
{"tautomer_a": "CC(=O)C1CC(C(F)(F)F)OC1=O", "tautomer_b": "C=C(O)C1=C(O)OC(C(F)(F)F)C1", "delta_h_a_to_b_kj_per_mol": 114, "delta_g_a_to_b_kj_per_mol": 117, "b_at_equilibrium": "<1"}
{"tautomer_a": "CC(=O)OCC(=O)NCC(C)(C)C", "tautomer_b": "C=C(O)OCC(O)=NCC(C)(C)C", "delta_h_a_to_b_kj_per_mol": 172, "delta_g_a_to_b_kj_per_mol": 174, "b_at_equilibrium": "<1"}
{"tautomer_a": "CC(=O)OCC(=O)NCC(C)(C)C", "tautomer_b": "CC(=O)OC=C(O)NCC(C)(C)C", "delta_h_a_to_b_kj_per_mol": 110, "delta_g_a_to_b_kj_per_mol": 107, "b_at_equilibrium": "<1"}
{"tautomer_a": "CC(=O)OCC(=O)NCC(C)(C)C", "tautomer_b": "C=C(O)OC=C(O)NCC(C)(C)C", "delta_h_a_to_b_kj_per_mol": 215, "delta_g_a_to_b_kj_per_mol": 215, "b_at_equilibrium": "<1"}
{"tautomer_a": "CC(=O)OCC(=O)NCC(C)(C)C", "tautomer_b": "C=C(O)OCC(=O)NCC(C)(C)C", "delta_h_a_to_b_kj_per_mol": 104, "delta_g_a_to_b_kj_per_mol": 107, "b_at_equilibrium": "<1"}
{"tautomer_a": "CC(C)(C)C1CC(Cl)CCC1=O", "tautomer_b": "CC(C)(C)C1=C(O)CCC(Cl)C1", "delta_h_a_to_b_kj_per_mol": 49, "delta_g_a_to_b_kj_per_mol": 47, "b_at_equilibrium": "<1"}
{"tautomer_a": "CC(C)(C)C1CC(Cl)CCC1=O", "tautomer_b": "CC(C)(C)C1CC(Cl)CC=C1O", "delta_h_a_to_b_kj_per_mol": 46, "delta_g_a_to_b_kj_per_mol": 45, "b_at_equilibrium": "<1"}